## Bond dissociation enthalpies of CS(=O)(=O)c1coc(O)n1, calculated (gas phase, 298.15 K, machine-learned potential, ±0.5 kcal/mol)

| bond | radicals formed | bond dissociation enthalpy (kcal/mol) |
| --- | --- | --- |
| C-H | CS(=O)(=O)c1[c]oc(O)n1 + [H] (hydrogen atom) | 124.4 |
| C-O | CS(=O)(=O)c1co[c]n1 + [OH] (hydroxyl radical) | 122.9 |
| C-H | [CH2]S(=O)(=O)c1coc(O)n1 + [H] (hydrogen atom) | 104.8 |
| C-S | C[S](=O)=O + Oc1n[c]co1 | 86.3 |
| O-H | CS(=O)(=O)c1coc([O])n1 + [H] (hydrogen atom) | 81.3 |
| C-S | [CH3] (methyl radical) + O=[S](=O)c1coc(O)n1 | 74.0 |